Bond lengths and angles of CO[C@H]1NCC[C@]1(Oc1nnno1)C(F)(F)F (computed, gas phase, atoms numbered as in the SMILES, hydrogens last):

bond	length (Å)
C1-O2	1.415
O2-C3	1.418
C3-N4	1.425
N4-C5	1.467
C5-C6	1.539
C6-C7	1.532
C7-O8	1.435
O8-C9	1.310
C9:N10	1.302
N10:N11	1.370
N11:N12	1.248
N12:O13	1.433
C7-C14	1.538
C14-F15	1.336
C14-F16	1.330
C14-F17	1.330
C7-C3	1.537
O13:C9	1.318

angle	value (degrees)
C1-O2-C3	112.1
O2-C3-N4	115.4
O2-C3-C7	105.0
N4-C3-C7	100.5
C3-N4-C5	108.7
N4-C5-C6	103.7
C5-C6-C7	104.8
C6-C7-O8	107.5
C6-C7-C14	110.9
C6-C7-C3	102.6
O8-C7-C14	107.3
O8-C7-C3	114.7
C14-C7-C3	113.7
C7-O8-C9	120.6